**Enthalpies of isomers (calculated, isolated molecules, 298.15 K)**

**C13H14FN3O2 (±0.013 eV)**

isomer	ΔH relative to the lowest isomer listed (eV)
CN([C@H]1Cc2ccccc21)[C@H](F)[C@@H](O)c1ncon1	0.000
CN([C@H]1Cc2ccccc21)[C@H](F)[C@H](O)c1ncon1	0.065
CN([C@H]1Cc2ccccc21)[C@@H](F)[C@@H](O)c1ncon1	0.013
CN([C@H]1Cc2ccccc21)[C@@H](F)[C@H](O)c1ncon1	0.027

**C7H8O (±0.008 eV)**

isomer	ΔH relative to the lowest isomer listed (eV)
C#C/C=C\CC(C)=O	0.000
C#C/C=C/CC(C)=O	0.052

**C13H21FN4O4 (±0.014 eV)**

isomer	ΔH relative to the lowest isomer listed (eV)
O=CCO[C@]1(Cc2nn[nH]n2)CC[C@@H](O)C[C@@]1(F)CCCO	0.123
O=CCO[C@]1(Cc2nn[nH]n2)CC[C@@H](O)C[C@]1(F)CCCO	0.016
O=CCO[C@]1(Cc2nn[nH]n2)CC[C@H](O)C[C@@]1(F)CCCO	0.056
O=CCO[C@]1(Cc2nn[nH]n2)CC[C@H](O)C[C@]1(F)CCCO	0.000

**C8H17O3P (±0.01 eV)**

isomer	ΔH relative to the lowest isomer listed (eV)
CC(=O)CC[C@H](O)[C@@H](O)P(C)C	0.119
CC(=O)CC[C@H](O)[C@H](O)P(C)C	0.000

**C16H22N2O3S2 (±0.04 eV)**

isomer	ΔH relative to the lowest isomer listed (eV)
O=C(N[C@H]1CCCS1)[C@H](O[C@@H]1COCCCS1)c1ccccn1	0.000
O=S(=O)(c1cc(/N=C/[C@]23CCCC[C@@H]2CCCS3)on1)C1CC1	2.378

**C6H9ClO (±0.008 eV)**

isomer	ΔH relative to the lowest isomer listed (eV)
O[C@H](Cl)/C=C\C1CC1	0.064
O[C@H](Cl)/C=C/C1CC1	0.000

**C6H11NO2 (±0.008 eV)**

isomer	ΔH relative to the lowest isomer listed (eV)
C1CO[C@H]2NCO[C@H]2C1	0.000
C1CO[C@H]2NCO[C@@H]2C1	0.266

**C6H7NO2S (±0.009 eV)**

isomer	ΔH relative to the lowest isomer listed (eV)
O/N=C(\S)Cc1ccco1	0.000
O/N=C(/S)Cc1ccco1	0.174